Conformers of O/N=C\ON(/C=N/O)c1ccccc1 (calculated, gas phase, atoms numbered as in the SMILES, hydrogens last, machine-learned potential, ±0.4 kJ/mol):

conformer  shape                                                                                        relative energy (kJ/mol)
1          H15-O1-N2-C3 180°; N2-C3-O4-N5 170°; C3-O4-N5-C6 134°; O4-N5-C6-N7 142°; C6-N7-O8-H18 178°   0.00
2          H15-O1-N2-C3 180°; N2-C3-O4-N5 173°; C3-O4-N5-C6 104°; O4-N5-C6-N7 -24°; C6-N7-O8-H18 -177°  1.78